**Geometry and vibrations (computed, gas phase, Å, at the energy minimum)**

**Cc1ccc(CB[N+](=O)[O-])cc1, C8H10BNO2**

Frequencies (harmonic, cm-1): 16, 24, 52, 56, 90, 129, 198, 218, 303, 324, 382, 412, 465, 510, 572, 635, 651, 719, 730, 808, 820, 833, 851, 864, 952, 962, 985, 1000, 1019, 1040, 1065, 1102, 1138, 1172, 1204, 1210, 1240, 1246, 1325, 1349, 1419, 1430, 1444, 1474, 1497, 1501, 1549, 1588, 1621, 1660, 2719, 3041, 3076, 3108, 3130, 3139, 3169, 3175, 3185, 3191
Zero-point energy: 447.3 kJ/mol
Entropy at 298.15 K (vibrations below 60 cm^-1 counted as 60): 462.6 J/(mol K)
Rotational constants (GHz): 2.298, 0.477, 0.425

22
Cc1ccc(CB[N+](=O)[O-])cc1
C 3.053 0.273 1.853
C 1.880 0.149 0.923
C 1.639 1.115 -0.056
C 0.573 0.991 -0.936
C -0.278 -0.114 -0.872
C -1.468 -0.232 -1.811
B -2.567 0.400 -0.924
N -3.499 -0.521 -0.171
O -4.493 -0.576 -0.913
O -3.367 -1.113 0.881
C -0.053 -1.070 0.118
C 1.015 -0.940 0.997
H 2.888 -0.289 2.769
H 3.959 -0.112 1.384
H 3.236 1.313 2.117
H 2.294 1.974 -0.128
H 0.405 1.751 -1.688
H -1.658 -1.272 -2.069
H -1.285 0.340 -2.718
H -2.732 1.551 -0.716
H -0.718 -1.920 0.204
H 1.175 -1.696 1.755

**Cc1ccc(CBc2ccc([N+](=O)[O-])cc2)cc1, C14H14BNO2**

Frequencies (harmonic, cm-1): 14, 17, 24, 36, 53, 69, 114, 121, 183, 237, 282, 297, 315, 352, 381, 411, 414, 438, 466, 469, 515, 529, 599, 638, 651, 694, 720, 728, 751, 759, 817, 829, 848, 850, 860, 866, 881, 907, 960, 982, 994, 1000, 1005, 1017, 1035, 1040, 1064, 1076, 1120, 1130, 1132, 1144, 1188, 1200, 1204, 1208, 1245, 1290, 1321, 1325, 1341, 1346, 1385, 1418, 1419, 1442, 1481, 1496, 1502, 1528, 1547, 1581, 1619, 1639, 1644, 1659, 2604, 3039, 3068, 3105, 3126, 3128, 3167, 3168, 3183, 3186, 3188, 3190, 3234, 3234
Zero-point energy: 660.8 kJ/mol
Entropy at 298.15 K (vibrations below 60 cm^-1 counted as 60): 545.4 J/(mol K)
Rotational constants (GHz): 0.890, 0.174, 0.163

32
Cc1ccc(CBc2ccc([N+](=O)[O-])cc2)cc1
C 4.230 0.370 2.417
C 3.274 0.551 1.272
C 3.619 0.148 -0.019
C 2.752 0.340 -1.085
C 1.512 0.955 -0.898
C 0.542 1.116 -2.055
B -0.171 -0.270 -1.942
C -1.498 -0.506 -1.162
C -2.315 0.546 -0.718
C -3.495 0.309 -0.029
C -3.855 -1.007 0.220
N -5.103 -1.271 0.952
O -5.757 -0.307 1.321
O -5.410 -2.438 1.146
C -3.088 -2.083 -0.197
C -1.914 -1.818 -0.890
C 1.157 1.338 0.395
C 2.029 1.146 1.461
H 3.702 0.356 3.369
H 4.787 -0.560 2.320
H 4.953 1.186 2.450
H 4.578 -0.325 -0.190
H 3.039 0.016 -2.077
H -0.092 1.986 -1.893
H 1.095 1.245 -2.983
H 0.380 -1.230 -2.393
H -2.029 1.569 -0.921
H -4.132 1.110 0.312
H -3.413 -3.088 0.021
H -1.301 -2.642 -1.227
H 0.191 1.796 0.571
H 1.734 1.461 2.453

**ClBCC1CC1, C4H8BCl**

Frequencies (harmonic, cm-1): 45, 114, 140, 294, 336, 526, 585, 713, 783, 820, 846, 886, 924, 945, 1002, 1048, 1074, 1104, 1140, 1174, 1202, 1227, 1252, 1297, 1406, 1438, 1475, 1520, 2656, 2986, 3016, 3140, 3146, 3164, 3227, 3240
Zero-point energy: 298.4 kJ/mol
Entropy at 298.15 K (vibrations below 60 cm^-1 counted as 60): 349.4 J/(mol K)
Rotational constants (GHz): 6.334, 1.534, 1.331

14
ClBCC1CC1
Cl 1.948 -2.025 -0.899
B 1.210 -0.668 -1.718
C 0.384 0.403 -0.950
C 0.222 0.237 0.538
C -0.889 -0.622 1.064
C -0.940 0.873 1.242
H 1.380 -0.612 -2.892
H -0.602 0.445 -1.433
H 0.828 1.378 -1.191
H 1.148 0.192 1.096
H -0.699 -1.232 1.933
H -1.559 -1.062 0.339
H -1.644 1.426 0.637
H -0.786 1.268 2.234

**ClBCOc1ccccc1, C7H8BClO**

Frequencies (harmonic, cm-1): 38, 82, 86, 142, 236, 254, 288, 420, 474, 515, 581, 589, 622, 703, 766, 809, 832, 862, 899, 951, 978, 983, 997, 1014, 1043, 1065, 1102, 1138, 1171, 1195, 1249, 1282, 1329, 1358, 1385, 1456, 1492, 1533, 1638, 1653, 2698, 2977, 3014, 3185, 3192, 3206, 3213, 3223
Zero-point energy: 358.4 kJ/mol
Entropy at 298.15 K (vibrations below 60 cm^-1 counted as 60): 406.9 J/(mol K)
Rotational constants (GHz): 4.466, 0.411, 0.377

18
ClBCOc1ccccc1
Cl 4.343 2.343 0.418
B 2.938 1.625 1.159
C 1.870 0.987 0.218
O 0.803 0.451 0.983
C -0.231 -0.121 0.303
C -1.270 -0.611 1.096
C -2.368 -1.209 0.503
C -2.446 -1.328 -0.884
C -1.411 -0.839 -1.664
C -0.297 -0.233 -1.082
H 2.849 1.652 2.338
H 2.342 0.210 -0.398
H 1.505 1.749 -0.483
H -1.192 -0.510 2.169
H -3.167 -1.586 1.125
H -3.304 -1.795 -1.345
H -1.458 -0.924 -2.741
H 0.496 0.138 -1.713